Calculated geometry (isolated molecules, Å, at the energy minimum)

14
C5H7NO
C 0.0549 -0.0412 -0.0640
H 1.8725 0.9244 -0.6865
H 1.2713 -0.3179 -1.7926
C 0.2806 0.0619 1.2527
C 1.4395 0.7106 1.7774
O -2.0932 -1.1308 0.4162
H -2.5319 -0.3486 0.7563
N 2.3766 1.2390 2.2082
C 0.9761 0.4855 -1.1160
H -0.8743 -1.6418 -1.0975
H 0.4702 1.2420 -1.7175
C -1.1777 -0.7319 -0.5773
H -0.4108 -0.3641 1.9645
H -1.6539 -0.0871 -1.3238

Structure: C/C(=C\C#N)CO

17
C8H7NO
H -1.8882 -2.7132 1.7079
O -1.2587 -1.1370 0.5314
N -1.1386 2.8848 -3.0062
C 0.2319 -2.0450 1.9255
H 1.8795 -0.6460 1.3025
C 1.2783 1.3313 -0.7145
C -0.0343 0.6251 -0.5759
H 1.2142 2.1347 -1.4428
H 1.5849 1.7515 0.2431
H -2.0601 0.4216 -1.1542
H 2.0519 0.6326 -1.0324
C 0.8623 -0.9822 1.2112
C -1.1324 0.9578 -1.2847
H 0.6674 -2.6847 2.6713
C -1.0452 -2.0905 1.4730
C -1.1290 2.0208 -2.2327
C -0.0839 -0.4615 0.3773

Structure: C/C(=C\C#N)c1ccco1